## Computed isomers (isolated molecules, 298.15 K)

### C8H12N2O3S3 (±0.03 eV)

isomer                                     relative enthalpy (eV)
CS(=O)(=O)[C@@]1(CN)Cc2nc(O)sc2CS1         0.000
O=S(=O)(N[C@@H]1CC[C@H](S)[C@H]1S)c1ccno1  1.865

### C7H10FN (±0.008 eV)

isomer                   relative enthalpy (eV)
N#C[C@H]1CC[C@H](F)CC1   0.000
N#C[C@H]1CC[C@@H](F)CC1  0.034

### C14H26N2S (±0.012 eV)

isomer                                          relative enthalpy (eV)
CC(C)(C)[C@@]12CNCS[C@@H]1C[C@@H]1CNCC[C@H]12   0.000
CC(C)(C)[C@@]12CNCS[C@@H]1C[C@H]1CNCC[C@@H]12   0.018
CC(C)(C)[C@@]12CNCS[C@@H]1C[C@@H]1CNCC[C@@H]12  0.020
CC(C)(C)[C@@]12CNCS[C@@H]1C[C@H]1CNCC[C@H]12    0.220